Effects of one substituent (computed, gas phase)

Length of the Br-C bond:

substituent: molecule; length of the Br-C bond (Å)
- nitro: O=[N+]([O-])CCCBr; 1.946
- trifluoromethoxy: FC(F)(F)OCCCBr; 1.948
- chloro: ClCCCBr; 1.949
- fluoro: FCCCBr; 1.949
- difluoromethyl: FC(F)CCCBr; 1.951
- acetoxy: CC(=O)OCCCBr; 1.951
- methylsulfonyl: CS(=O)(=O)CCCBr; 1.951
- 4-cyanophenyl: N#Cc1ccc(CCCBr)cc1; 1.951
- propynyl: CC#CCCCBr; 1.951
- methylthio: CSCCCBr; 1.951
- 4-pyridyl: BrCCCc1ccncc1; 1.951
- dimethylphosphino: CP(C)CCCBr; 1.951
- cyanomethyl: N#CCCCCBr; 1.951
- H: CCCBr; 1.951
- 4-(trifluoromethyl)phenyl: FC(F)(F)c1ccc(CCCBr)cc1; 1.952
- vinyl: C=CCCCBr; 1.952
- isopropenyl: C=C(C)CCCBr; 1.952
- isopropyl: CC(C)CCCBr; 1.952
- dimethylamino: CN(C)CCCBr; 1.952
- cyclobutyl: BrCCCC1CCC1; 1.952
- ethyl: CCCCCBr; 1.952
- 4-chlorophenyl: Clc1ccc(CCCBr)cc1; 1.952
- tert-butyl: CC(C)(C)CCCBr; 1.952
- 2-furyl: BrCCCc1ccco1; 1.952
- phenyl: BrCCCc1ccccc1; 1.952
- propargyl: C#CCCCCBr; 1.952
- chloromethyl: ClCCCCBr; 1.953
- 2-hydroxyethyl: OCCCCCBr; 1.953
- carboxymethyl: O=C(O)CCCCBr; 1.953
- 4-methylphenyl: Cc1ccc(CCCBr)cc1; 1.953
- 4-aminophenyl: Nc1ccc(CCCBr)cc1; 1.953
- 4-methoxyphenyl: COc1ccc(CCCBr)cc1; 1.953
- formyl: O=CCCCBr; 1.953
- methoxymethyl: COCCCCBr; 1.954
- 2-oxopropyl: CC(=O)CCCCBr; 1.954
- acetyl: CC(=O)CCCBr; 1.954
- aminomethyl: NCCCCBr; 1.955
- dihydroxyboryl: OB(O)CCCBr; 1.955
- carbamoyl: NC(=O)CCCBr; 1.955
- acetamido: CC(=O)NCCCBr; 1.956

Length of the C-C bond:

substituent: molecule; length of the C-C bond (Å)
- H: CC(=O)C=O; 1.524
- formyl: CC(=O)C(=O)C=O; 1.529
- carboxy: CC(=O)C(=O)C(=O)O; 1.531
- nitro: CC(=O)C(=O)[N+](=O)[O-]; 1.535
- 4-chlorophenyl: CC(=O)C(=O)c1ccc(Cl)cc1; 1.537
- methoxy: COC(=O)C(C)=O; 1.537
- propargyl: C#CCC(=O)C(C)=O; 1.538
- allyl: C=CCC(=O)C(C)=O; 1.538
- trifluoromethoxy: CC(=O)C(=O)OC(F)(F)F; 1.538
- benzyl: CC(=O)C(=O)Cc1ccccc1; 1.539
- tert-butyl: CC(=O)C(=O)C(C)(C)C; 1.547

Length of the C=O bond:

substituent: molecule; length of the C=O bond (Å)
- fluoro: O=C(O)COC(=O)CF; 1.195
- nitro: O=C(O)COC(=O)C[N+](=O)[O-]; 1.195
- chloro: O=C(O)COC(=O)CCl; 1.195
- trifluoromethyl: O=C(O)COC(=O)CC(F)(F)F; 1.197
- nitrosooxy: O=NOCC(=O)OCC(=O)O; 1.197
- acetoxy: CC(=O)OCC(=O)OCC(=O)O; 1.197
- peroxycarboxy: O=C(O)COC(=O)CC(=O)OO; 1.198
- methoxy: COCC(=O)OCC(=O)O; 1.198
- cyano: N#CCC(=O)OCC(=O)O; 1.198
- methoxycarbonyl: COC(=O)CC(=O)OCC(=O)O; 1.199
- phenyl: O=C(O)COC(=O)Cc1ccccc1; 1.199
- diazomethyl: [N-]=[N+]=CCC(=O)OCC(=O)O; 1.199
- azidocarbonyl: [N-]=[N+]=NC(=O)CC(=O)OCC(=O)O; 1.199
- ethynyl: C#CCC(=O)OCC(=O)O; 1.200
- nitroamino: O=C(O)COC(=O)CN[N+](=O)[O-]; 1.200
- mercapto: O=C(O)COC(=O)CS; 1.200
- bromo: O=C(O)COC(=O)CBr; 1.200
- vinyl: C=CCC(=O)OCC(=O)O; 1.201
- cyclopropyl: O=C(O)COC(=O)CC1CC1; 1.201
- H: CC(=O)OCC(=O)O; 1.201
- amino: NCC(=O)OCC(=O)O; 1.201
- dimethylamino: CN(C)CC(=O)OCC(=O)O; 1.201
- aminomethyl: NCCC(=O)OCC(=O)O; 1.201
- methyl: CCC(=O)OCC(=O)O; 1.202
- formyl: O=CCC(=O)OCC(=O)O; 1.202
- acetyl: CC(=O)CC(=O)OCC(=O)O; 1.202
- ethyl: CCCC(=O)OCC(=O)O; 1.202
- isopropyl: CC(C)CC(=O)OCC(=O)O; 1.202
- benzyl: O=C(O)COC(=O)CCc1ccccc1; 1.203
- methylsulfonyl: CS(=O)(=O)CC(=O)OCC(=O)O; 1.203
- acetamido: CC(=O)NCC(=O)OCC(=O)O; 1.203
- tert-butyl: CC(C)(C)CC(=O)OCC(=O)O; 1.203
- hydroxy: O=C(O)COC(=O)CO; 1.203
- methylthio: CSCC(=O)OCC(=O)O; 1.204
- carbamoyl: NC(=O)CC(=O)OCC(=O)O; 1.206
- hydroxymethyl: O=C(O)COC(=O)CCO; 1.207
- carboxy: O=C(O)COC(=O)CC(=O)O; 1.210